A distorted molecule, calculated positions (Å) and forces (eV/Å, ±0.009). Atoms in the order of the SMILES, hydrogens last

CC(C)/C(O)=C\C(=O)CN(C)C:

Energy above the relaxed shape: 1.02 eV

Positions:
C1 1.26 -1.61 2.94
C2 1.23 -1.72 1.41
C3 1.65 -3.11 0.95
C4 -0.13 -1.36 0.91
O5 -1.01 -2.39 1.05
C6 -0.53 -0.18 0.39
C7 0.30 1.01 0.23
O8 1.43 1.15 0.67
C9 -0.35 2.18 -0.50
N10 -1.22 1.78 -1.59
C11 -0.43 1.22 -2.68
C12 -1.87 2.84 -2.22
H13 2.25 -1.86 3.31
H14 0.54 -2.29 3.39
H15 1.02 -0.59 3.26
H16 1.92 -0.98 1.01
H17 1.61 -3.20 -0.13
H18 2.67 -3.31 1.27
H19 1.00 -3.88 1.38
H20 -1.88 -2.10 0.76
H21 -1.55 -0.08 0.04
H22 0.45 2.85 -0.81
H23 -0.96 2.71 0.25
H24 0.13 0.36 -2.32
H25 -1.10 0.89 -3.48
H26 0.28 1.95 -3.09
H27 -1.36 3.73 -2.44
H28 -2.65 2.60 -2.87
H29 -2.60 3.31 -1.25

Forces:
C1 0.00 0.03 -0.02
C2 0.02 -0.01 0.01
C3 0.00 -0.01 -0.01
C4 0.01 -0.02 0.00
O5 0.02 0.01 0.00
C6 -0.03 0.01 0.00
C7 0.03 -0.06 -0.02
O8 -0.09 0.03 -0.03
C9 -0.08 0.26 -0.03
N10 1.27 -1.40 -0.94
C11 0.71 -0.97 0.10
C12 -4.05 3.09 6.06
H13 0.00 0.00 0.00
H14 -0.02 -0.01 0.01
H15 0.00 -0.01 0.00
H16 0.00 0.01 0.00
H17 0.00 0.00 0.01
H18 0.00 0.00 0.00
H19 -0.01 0.00 0.01
H20 -0.02 0.00 0.00
H21 0.01 0.00 0.00
H22 -0.01 -0.01 -0.01
H23 -0.04 0.02 -0.05
H24 0.09 -0.08 -0.11
H25 0.02 0.00 0.04
H26 -0.02 -0.02 0.04
H27 1.28 0.80 -0.95
H28 -0.70 -0.80 -1.62
H29 1.61 -0.86 -2.48